Computed enthalpies of homolysis of O=Cc1cc(O)[nH]n1 (gas phase, 298.15 K, ±1.9 kJ/mol):

bond: radicals formed; enthalpy of homolysis (kJ/mol)
O-H: [O]c1cc(C=O)n[nH]1 + hydrogen atom, [H]; 331.7
C-H: O=[C]c1cc(O)[nH]n1 + hydrogen atom, [H]; 386.6
N-H: O=CC1=N[N]C(O)=C1 + hydrogen atom, [H]; 407.1
C-C: formyl radical, [CH]=O + Oc1c[c]n[nH]1; 434.8
C-O: O=Cc1c[c][nH]n1 + hydroxyl radical, [OH]; 487.4
C-H: O=Cc1[c]c(O)[nH]n1 + hydrogen atom, [H]; 512.8